Reaction enthalpies from bond strengths (computed, isolated molecules, 298.15 K, bond dissociation enthalpies in kJ/mol, ±2 kJ/mol):

C=C(CC)COC=CS + S -> CS + C=C(C)COC=CS: ΔH 17.7 kJ/mol
  broken: C-C in C=C(CC)COC=CS 322.2, S-H in S 380.5
  formed: C-S in CS 311.1, C-H in C=C(C)COC=CS 373.9